Reaction enthalpies from bond strengths, calculated (isolated molecules, 298.15 K, bond dissociation enthalpies in kcal/mol, ±0.5 kcal/mol)

O=CC=NCc1ccc([N+](=O)[O-])cc1 + chlorine, ClCl -> hydrogen chloride, Cl + O=CC=NCc1ccc([N+](=O)[O-])c(Cl)c1; broken H-C in O=CC=NCc1ccc([N+](=O)[O-])cc1 115.5, Cl-Cl in chlorine, ClCl 57.8; formed H-Cl in hydrogen chloride, Cl 103.0, C-Cl in O=CC=NCc1ccc([N+](=O)[O-])c(Cl)c1 92.3; ΔH 173.3 - 195.3 = -22.0 kcal/mol

OCC=NCO + hydrogen bromide, Br -> OCBr + C=NCO; broken C-C in OCC=NCO 89.6, Br-H in hydrogen bromide, Br 87.2; formed C-Br in OCBr 68.7, C-H in C=NCO 97.5; ΔH 176.8 - 166.2 = 10.6 kcal/mol